## Geometry, computed (isolated molecules, Å, at the energy minimum)

### C=C[C@H](OC)S/C=C\C(=C)C, C9H14OS

25
C=C[C@H](OC)S/C=C\C(=C)C C9H14OS
C -3.52 0.02 0.19
C -2.55 -0.69 0.76
C -1.45 -0.11 1.59
O -1.62 1.27 1.69
C -0.78 1.87 2.66
S 0.19 -0.60 0.90
C 0.07 0.21 -0.65
C 0.92 0.17 -1.69
C 2.17 -0.56 -1.86
C 2.85 -0.41 -3.01
C 2.68 -1.46 -0.77
H -3.56 1.10 0.31
H -4.28 -0.46 -0.40
H -2.51 -1.77 0.64
H -1.43 -0.58 2.58
H -0.94 1.43 3.64
H 0.27 1.77 2.39
H -1.05 2.92 2.69
H -0.82 0.83 -0.72
H 0.63 0.78 -2.54
H 2.49 0.23 -3.79
H 3.78 -0.93 -3.18
H 2.87 -0.90 0.15
H 1.96 -2.23 -0.53
H 3.61 -1.93 -1.08

Rotational constants (GHz): 1.731, 0.480, 0.444

### N#CC/C=C\c1cccc(C(F)(F)F)c1, C11H8F3N

23
N#CC/C=C\c1cccc(C(F)(F)F)c1 C11H8F3N
N 1.71 3.99 -1.79
C 1.12 3.59 -0.89
C 0.38 3.04 0.26
C 1.26 2.19 1.14
C 1.28 0.86 1.16
C 0.51 -0.05 0.29
C 0.38 0.17 -1.09
C -0.35 -0.70 -1.88
C -0.96 -1.82 -1.32
C -0.82 -2.05 0.04
C -1.50 -3.23 0.67
F -2.74 -2.92 1.09
F -0.83 -3.69 1.74
F -1.62 -4.25 -0.19
C -0.09 -1.18 0.84
H -0.46 2.47 -0.12
H -0.02 3.88 0.83
H 1.89 2.73 1.84
H 1.90 0.38 1.91
H 0.89 1.01 -1.55
H -0.43 -0.53 -2.94
H -1.52 -2.51 -1.93
H 0.02 -1.38 1.90

Rotational constants (GHz): 1.549, 0.267, 0.244